Electron affinities of radicals (computed, gas phase, 298.15 K, from a machine-learned potential, ±0.5 kcal/mol):

| radical | anion | electron affinity (kcal/mol) |
| --- | --- | --- |
| NC(C=O)C(=O)N[CH]C(=O)O | NC(C=O)C(=O)N[CH-]C(=O)O | 43.9 |
| N[C](C=O)C(=O)NCC(=O)O | N[C-](C=O)C(=O)NCC(=O)O | 65.2 |
| NC(C=O)C(=O)NCC([O])=O | NC(C=O)C(=O)NCC(=O)[O-] | 93.4 |
| NC(C=O)C(=O)[N]CC(=O)O | NC(C=O)C(=O)[N-]CC(=O)O | 96.0 |